Calculated forces (eV/Å, ±0.009) and positions (Å), distorted molecules. Atoms in the order of the SMILES, hydrogens last

# C=C(C)CC(=O)/N=C\C(C)(C)C

Energy above the relaxed shape: 1.609 eV

atom Fx Fy Fz x y z
C1 -0.254 2.554 -1.267 -0.916 -0.487 3.054
C2 1.324 -2.115 -0.491 -1.793 -0.848 2.115
C3 -0.916 2.291 -0.464 -2.469 -2.220 2.136
C4 1.136 3.856 0.166 -1.864 -0.112 0.855
C5 2.643 -5.258 -0.364 -1.189 -0.570 -0.370
O6 -1.680 5.459 -0.526 -0.762 -1.819 -0.437
N7 -1.016 -1.523 0.776 -1.156 0.361 -1.426
C8 0.500 -0.111 -0.034 -0.143 0.912 -1.923
C9 1.089 0.808 1.312 1.273 0.818 -1.448
C10 2.481 -2.834 2.316 1.924 -0.378 -2.072
C11 1.838 -2.035 0.658 2.003 2.093 -1.940
C12 -0.781 -0.088 -1.838 1.391 0.753 0.129
H13 -0.473 -1.699 0.465 -0.427 0.540 2.950
H14 0.488 -0.559 1.363 -0.831 -1.082 3.906
H15 0.179 -0.528 -0.350 -3.547 -1.985 2.133
H16 -0.021 0.068 0.100 -2.179 -2.845 1.297
H17 0.402 -1.111 1.226 -2.275 -2.628 3.079
H18 -0.368 -1.845 -0.053 -1.533 1.005 0.993
H19 -2.409 0.182 -0.505 -2.838 0.031 0.533
H20 -0.089 0.147 0.028 -0.298 1.485 -2.836
H21 0.009 0.180 -0.663 1.893 -0.439 -3.139
H22 -2.238 0.653 -1.105 3.062 -0.475 -1.694
H23 -0.038 1.320 -0.695 1.528 -1.359 -1.644
H24 -1.359 -0.069 -0.270 3.096 2.094 -1.637
H25 -0.940 1.924 1.072 1.545 2.954 -1.608
H26 0.116 -0.078 -1.389 1.956 2.136 -2.992
H27 1.675 0.084 -0.055 2.378 0.852 0.470
H28 -0.819 0.704 0.591 0.896 1.609 0.511
H29 -0.478 -0.375 -0.005 1.029 -0.153 0.577

# O=C(O)/C(Cc1cccs1)=N\O

Energy above the relaxed shape: 0.160 eV

atom Fx Fy Fz x y z
O1 0.019 -0.010 -0.023 -2.361 -0.724 0.009
C2 -0.031 0.014 0.036 -1.614 -0.954 -0.903
O3 0.019 -0.006 0.004 -1.992 -0.826 -2.173
C4 0.120 -0.041 0.022 -0.188 -1.379 -0.611
C5 1.997 -1.223 0.350 0.292 -1.125 0.792
C6 0.088 -0.051 -0.011 0.542 0.337 1.023
C7 -0.016 0.005 0.016 -0.324 1.278 1.507
C8 -0.016 -0.007 -0.001 0.244 2.582 1.547
C9 -0.001 -0.030 -0.011 1.529 2.606 1.087
S10 -0.020 0.008 0.011 2.053 1.049 0.604
N11 0.002 -0.023 -0.029 0.662 -1.916 -1.403
O12 -0.019 0.012 -0.003 0.179 -2.109 -2.708
H13 -0.008 -0.001 -0.001 -1.282 -1.143 -2.751
H14 0.063 -0.051 0.024 -0.470 -1.467 1.488
H15 -2.230 1.401 -0.386 1.292 -1.760 0.962
H16 0.006 0.001 0.001 -1.333 1.039 1.805
H17 0.006 -0.014 -0.003 -0.277 3.459 1.901
H18 0.014 0.019 0.000 2.194 3.448 1.012
H19 0.008 0.000 0.002 0.946 -2.456 -3.170

# C(=C\Oc1ccccc1)/C[C@@H]1CO1

Energy above the relaxed shape: 0.929 eV

atom Fx Fy Fz x y z
C1 0.185 -0.011 0.147 1.633 -1.511 -0.355
C2 -1.721 -0.514 2.512 0.391 -1.174 -0.624
O3 1.666 -1.278 -0.671 -0.658 -1.472 0.279
C4 2.133 0.369 -1.261 -1.605 -0.539 0.488
C5 -3.707 2.967 0.798 -1.361 0.766 0.242
C6 5.080 0.249 -1.549 -2.514 1.692 0.500
C7 -3.295 -0.321 1.361 -3.666 1.244 0.962
C8 0.216 0.291 -0.519 -3.847 -0.127 1.225
C9 -3.253 -4.231 2.250 -2.804 -0.970 0.914
C10 1.765 -0.955 1.250 2.673 -1.084 -1.338
C11 0.979 1.413 -0.269 3.257 0.270 -1.044
C12 -1.159 -2.103 -0.332 3.047 1.045 0.209
O13 -0.063 0.341 0.028 2.311 1.338 -0.976
H14 0.031 0.256 -0.609 1.867 -2.001 0.600
H15 -0.290 0.710 -1.410 0.059 -0.632 -1.450
H16 1.064 0.305 -0.321 -0.457 1.162 -0.115
H17 -0.252 -0.676 0.034 -2.320 2.765 0.334
H18 0.650 -0.442 -0.180 -4.502 1.937 1.174
H19 0.246 -0.014 -0.050 -4.796 -0.499 1.598
H20 0.573 2.674 -0.716 -2.961 -2.131 1.146
H21 -0.288 -0.128 -0.636 2.305 -1.066 -2.341
H22 -0.579 0.489 -0.389 3.521 -1.812 -1.272
H23 -1.052 -0.718 0.659 4.162 0.592 -1.643
H24 0.455 0.486 -0.374 2.435 0.548 0.986
H25 0.621 0.841 0.247 3.777 1.736 0.520

# CP(C)COC(=O)OCc1ccc(C#N)cc1

Energy above the relaxed shape: 3.400 eV

atom Fx Fy Fz x y z
C1 1.508 -0.918 2.498 1.490 -0.422 3.511
P2 0.375 -1.356 -0.278 1.039 -2.141 3.845
C3 -0.960 4.009 3.227 -0.753 -2.065 3.855
C4 1.619 -1.482 -0.795 1.147 -2.850 2.146
O5 1.842 1.693 -0.805 0.411 -2.147 1.119
C6 2.540 -0.550 -0.010 1.207 -1.296 0.376
O7 -4.212 -0.399 0.289 2.465 -1.187 0.383
O8 -1.108 -0.638 0.752 0.393 -0.635 -0.439
C9 4.435 1.104 4.419 0.955 0.276 -1.347
C10 -3.906 3.253 -3.973 0.022 1.081 -1.991
C11 0.299 -0.117 1.337 -1.259 0.539 -2.357
C12 3.238 0.925 0.546 -2.252 1.201 -3.106
C13 -1.186 -0.426 -0.035 -1.890 2.473 -3.628
C14 8.546 -6.044 6.327 -2.915 3.273 -4.359
N15 -7.156 5.076 -5.785 -3.647 3.783 -4.977
C16 -0.197 0.074 1.408 -0.604 2.992 -3.380
C17 -12.124 -8.120 -2.552 0.355 2.421 -2.517
H18 0.889 -0.355 -0.630 2.495 -0.314 3.183
H19 -0.627 0.067 0.028 1.510 0.140 4.443
H20 -2.116 1.743 -2.171 0.854 -0.060 2.820
H21 -0.413 -1.537 -0.081 -1.283 -2.952 4.021
H22 0.217 -0.346 0.009 -1.214 -1.448 3.073
H23 0.440 -1.396 -2.516 -0.992 -1.439 4.902
H24 0.709 1.048 0.548 0.690 -3.883 2.074
H25 -1.872 -0.016 0.242 2.267 -2.904 1.858
H26 -1.047 -1.462 -1.268 1.654 0.998 -0.708
H27 0.857 -0.572 -1.229 1.611 -0.269 -1.958
H28 0.402 0.787 -0.811 -1.548 -0.413 -1.846
H29 -1.584 -0.018 -0.520 -3.115 0.630 -3.237
H30 0.282 0.739 -0.628 -0.450 4.004 -3.652
H31 10.309 5.231 2.456 1.137 2.802 -2.326

# C/N=C(/COC)C[N+](=O)[O-]

Energy above the relaxed shape: 4.339 eV

atom Fx Fy Fz x y z
C1 4.748 -6.017 3.471 0.959 0.385 -2.646
N2 -0.885 -0.661 -5.335 0.178 -0.368 -1.720
C3 0.187 1.399 7.052 0.026 -0.063 -0.574
C4 -2.027 -2.295 0.480 -0.886 -0.789 0.331
O5 0.148 0.477 -2.302 -1.659 0.062 1.183
C6 2.377 7.155 6.549 -2.534 -0.766 1.895
C7 1.236 5.449 -4.527 0.786 0.955 0.278
N8 1.926 2.039 1.087 2.268 0.553 0.376
O9 0.831 1.278 -1.570 2.400 -0.425 1.129
O10 -4.465 -3.659 1.943 3.283 1.354 -0.136
H11 -2.690 0.721 -4.787 0.589 0.395 -3.542
H12 1.057 2.727 0.780 1.458 1.184 -2.269
H13 -1.790 2.172 0.420 1.872 -0.448 -2.855
H14 0.708 0.517 0.710 -1.579 -1.411 -0.318
H15 0.686 -0.093 -1.115 -0.434 -1.448 1.106
H16 -2.589 -2.624 -2.044 -3.232 -1.246 1.384
H17 -0.654 -1.871 -0.525 -1.891 -1.095 2.725
H18 0.397 -2.516 -2.164 -3.048 0.138 2.636
H19 -0.358 -2.914 2.247 0.894 2.017 -0.484
H20 1.157 -1.284 -0.370 0.259 1.385 1.169

# CC(=O)[C@@H]1CCC=C[C@@H]1C#N

Energy above the relaxed shape: 0.965 eV

atom Fx Fy Fz x y z
C1 0.012 0.068 0.027 1.156 -2.331 0.781
C2 -0.187 -0.025 -0.365 -0.067 -1.963 -0.011
O3 0.021 -0.061 0.092 -0.934 -2.769 -0.271
C4 -1.293 -0.170 -3.150 -0.246 -0.520 -0.474
C5 -0.131 -0.044 -0.350 1.002 0.351 -0.509
C6 -0.004 0.039 0.036 0.688 1.677 -1.195
C7 0.051 -0.022 -0.013 -0.606 2.269 -0.717
C8 -0.031 0.007 0.040 -1.505 1.605 0.007
C9 -0.111 -0.030 -0.350 -1.329 0.155 0.393
C10 0.040 -0.019 -0.093 -0.990 0.057 1.822
N11 0.014 -0.005 0.084 -0.680 -0.021 2.933
H12 0.008 -0.015 -0.001 1.233 -1.692 1.662
H13 -0.015 0.010 -0.012 1.090 -3.372 1.082
H14 0.000 0.003 -0.006 2.054 -2.174 0.184
H15 1.689 0.279 3.984 -0.800 -0.606 -1.779
H16 -0.015 0.004 0.015 1.809 -0.157 -1.038
H17 -0.060 -0.021 0.040 1.349 0.535 0.510
H18 -0.006 -0.025 0.009 0.637 1.535 -2.278
H19 0.003 -0.004 0.005 1.494 2.391 -1.021
H20 -0.004 0.016 -0.008 -0.811 3.298 -0.984
H21 0.002 0.000 0.000 -2.407 2.094 0.351
H22 0.018 0.014 0.014 -2.266 -0.386 0.250